**Conformers, computed (isolated molecules, atoms numbered as in the SMILES, hydrogens last, ±0.1 kcal/mol)**

**O=C1NC(=O)[C@H](C2CCC2)[C@@H]1c1ccco1**

| conformer | shape | relative energy (kcal/mol) |
| --- | --- | --- |
| 1 | C4-C6-C7-C8 169°; C6-C11-C12-C13 -104° | 0.00 |
| 2 | C4-C6-C7-C8 62°; C6-C11-C12-C13 -112° | 0.36 |
| 3 | C4-C6-C7-C8 -45°; C6-C11-C12-C13 108° | 0.99 |
| 4 | C4-C6-C7-C8 -66°; C6-C11-C12-C13 -111° | 1.99 |

**O=C1NC(=O)[C@H](C2CCC2)[C@H]1c1cccs1**

| conformer | shape | relative energy (kcal/mol) |
| --- | --- | --- |
| 1 | C4-C6-C7-C8 70°; C6-C11-C12-C13 -130° | 0.00 |
| 2 | C4-C6-C7-C8 -49°; C6-C11-C12-C13 -135° | 0.26 |
| 3 | C4-C6-C7-C8 -48°; C6-C11-C12-C13 38° | 0.74 |
| 4 | C4-C6-C7-C8 76°; C6-C11-C12-C13 -139° | 0.74 |
| 5 | C4-C6-C7-C8 -65°; C6-C11-C12-C13 69° | 0.75 |

**O=C1NC(=O)[C@H](C2CCC2)[C@@H]1c1cccs1**

| conformer | shape | relative energy (kcal/mol) |
| --- | --- | --- |
| 1 | C4-C6-C7-C8 61°; C6-C11-C12-C13 -92° | 0.00 |
| 2 | C4-C6-C7-C8 70°; C6-C11-C12-C13 112° | 0.80 |
| 3 | C4-C6-C7-C8 -45°; C6-C11-C12-C13 -85° | 0.90 |
| 4 | C4-C6-C7-C8 -48°; C6-C11-C12-C13 -98° | 1.59 |
| 5 | C4-C6-C7-C8 -177°; C6-C11-C12-C13 -104° | 2.51 |